Conformers, computed (gas phase, atoms numbered as in the SMILES, hydrogens last, ±0.004 eV)

O=C(O)[C@]1(S(=O)(=O)c2cccc(Br)c2)C[C@@H]2CC[C@@]2(F)C1

conformer: shape | energy above the lowest (eV)
1: O1-C2-O3-H22 1°; O1-C2-C4-S5 -85°; C2-C4-S5-O6 -178°; C4-S5-C8-C9 -87° | 0.000
2: O1-C2-O3-H22 1°; O1-C2-C4-S5 -86°; C2-C4-S5-O6 178°; C4-S5-C8-C9 93° | 0.008
3: O1-C2-O3-H22 1°; O1-C2-C4-S5 91°; C2-C4-S5-O6 -169°; C4-S5-C8-C9 88° | 0.021
4: O1-C2-O3-H22 1°; O1-C2-C4-S5 -83°; C2-C4-S5-O6 62°; C4-S5-C8-C9 -93° | 0.032
5: O1-C2-O3-H22 0°; O1-C2-C4-S5 98°; C2-C4-S5-O6 -179°; C4-S5-C8-C9 90° | 0.052

O=C(CC(F)(F)F)/N=C/B(O)O

1: O1-C2-C3-C4 -116°; C2-C3-C4-F5 171°; O1-C2-N8-C9 62°; N8-C9-B10-O11 -180°; C9-B10-O11-H16 -180° | 0.000
2: O1-C2-C3-C4 -146°; C2-C3-C4-F5 -69°; O1-C2-N8-C9 -59°; N8-C9-B10-O11 0°; C9-B10-O11-H16 1° | 0.030
3: O1-C2-C3-C4 -89°; C2-C3-C4-F5 179°; O1-C2-N8-C9 -50°; N8-C9-B10-O11 -1°; C9-B10-O11-H16 0° | 0.033
4: O1-C2-C3-C4 -98°; C2-C3-C4-F5 57°; O1-C2-N8-C9 67°; N8-C9-B10-O11 177°; C9-B10-O11-H16 -180° | 0.274

Clc1nccc(C2CC2)n1

1: C5-C6-C7-C8 -145° | 0.000
2: C5-C6-C7-C8 -34° | 0.084

CC(=O)n1cnc(NN)n1

1: C1-C2-N4-C5 -179°; N6-C7-N8-N9 -164°; C7-N8-N9-H16 31° | 0.000
2: C1-C2-N4-C5 179°; N6-C7-N8-N9 25°; C7-N8-N9-H16 32° | 0.054
3: C1-C2-N4-C5 -1°; N6-C7-N8-N9 -165°; C7-N8-N9-H16 30° | 0.201
4: C1-C2-N4-C5 -1°; N6-C7-N8-N9 -27°; C7-N8-N9-H16 83° | 0.278

CC(C)(C)[P@H]CCc1ccccc1

1: C1-C2-P5-C6 169°; C2-P5-C6-C7 180°; P5-C6-C7-C8 66°; C6-C7-C8-C9 -101° | 0.000
2: C1-C2-P5-C6 -65°; C2-P5-C6-C7 -168°; P5-C6-C7-C8 69°; C6-C7-C8-C9 -103° | 0.009
3: C1-C2-P5-C6 -72°; C2-P5-C6-C7 -173°; P5-C6-C7-C8 -178°; C6-C7-C8-C9 -91° | 0.009
4: C1-C2-P5-C6 52°; C2-P5-C6-C7 122°; P5-C6-C7-C8 -67°; C6-C7-C8-C9 -82° | 0.019
5: C1-C2-P5-C6 61°; C2-P5-C6-C7 101°; P5-C6-C7-C8 -179°; C6-C7-C8-C9 -89° | 0.037

O=C(O)N(c1ccc(C(F)(F)F)cc1)C(F)F

1: O1-C2-O3-H18 0°; O1-C2-N4-C5 178°; C2-N4-C5-C6 -83°; C7-C8-C9-F10 -81°; C2-N4-C15-F16 120° | 0.000
2: O1-C2-O3-H18 0°; O1-C2-N4-C5 2°; C2-N4-C5-C6 -59°; C7-C8-C9-F10 169°; C2-N4-C15-F16 143° | 0.056
3: O1-C2-O3-H18 0°; O1-C2-N4-C5 6°; C2-N4-C5-C6 124°; C7-C8-C9-F10 -77°; C2-N4-C15-F16 -63° | 0.155
4: O1-C2-O3-H18 -179°; O1-C2-N4-C5 -177°; C2-N4-C5-C6 83°; C7-C8-C9-F10 -57°; C2-N4-C15-F16 123° | 0.179
5: O1-C2-O3-H18 -1°; O1-C2-N4-C5 173°; C2-N4-C5-C6 67°; C7-C8-C9-F10 140°; C2-N4-C15-F16 -58° | 0.198